Conformers (calculated, gas phase, atoms numbered as in the SMILES, hydrogens last, machine-learned potential, ±0.4 kJ/mol)

N[C@H]1C(=O)NC(=O)[C@@H]1c1ccc(Cl)cc1

conformer: shape, relative energy (kJ/mol)
1: H16-N1-C2-C3 157°; C6-C8-C9-C10 -40°, 0.00
2: H16-N1-C2-C3 -61°; C6-C8-C9-C10 138°, 12.10

CC#C/C(O)=C/C(=O)CC#N

1: C3-C4-O5-H15 -180°; C4-C6-C7-O8 0°; C6-C7-C9-C10 0°; hydrogen bond O5-H···O8 1.65 Å, 0.00
2: C3-C4-O5-H15 -180°; C4-C6-C7-O8 0°; C6-C7-C9-C10 -2°; hydrogen bond O5-H···O8 1.65 Å, 0.03
3: C3-C4-O5-H15 -180°; C4-C6-C7-O8 0°; C6-C7-C9-C10 -180°; hydrogen bond O5-H···O8 1.68 Å, 6.07

CC#C/C(O)=C\C(=O)CC#N

1: C3-C4-O5-H15 1°; C4-C6-C7-O8 -176°; C6-C7-C9-C10 -79°, 0.00
2: C3-C4-O5-H15 0°; C4-C6-C7-O8 0°; C6-C7-C9-C10 -33°, 1.46
3: C3-C4-O5-H15 179°; C4-C6-C7-O8 -178°; C6-C7-C9-C10 -78°, 4.01
4: C3-C4-O5-H15 0°; C4-C6-C7-O8 -179°; C6-C7-C9-C10 180°, 6.26

CC(C)CCc1cccc(C#N)c1

1: C1-C2-C4-C5 175°; C2-C4-C5-C6 -61°; C4-C5-C6-C7 -71°, 0.00
2: C1-C2-C4-C5 63°; C2-C4-C5-C6 61°; C4-C5-C6-C7 -108°, 0.12
3: C1-C2-C4-C5 174°; C2-C4-C5-C6 -175°; C4-C5-C6-C7 -87°, 0.76
4: C1-C2-C4-C5 62°; C2-C4-C5-C6 175°; C4-C5-C6-C7 -91°, 0.79
5: C1-C2-C4-C5 -62°; C2-C4-C5-C6 -179°; C4-C5-C6-C7 95°, 3.77

CC(=O)NC(=O)CCC(N)=O

1: C1-C2-N4-C5 4°; C2-N4-C5-O6 0°; N4-C5-C7-C8 -79°; C5-C7-C8-C9 81°; C7-C8-C9-N10 -175°; hydrogen bond N4-H···O11 2.03 Å, 0.00
2: C1-C2-N4-C5 2°; C2-N4-C5-O6 0°; N4-C5-C7-C8 -154°; C5-C7-C8-C9 66°; C7-C8-C9-N10 -166°, 1.80
3: C1-C2-N4-C5 -1°; C2-N4-C5-O6 2°; N4-C5-C7-C8 -173°; C5-C7-C8-C9 77°; C7-C8-C9-N10 -94°; hydrogen bond N10-H···O6 2.20 Å, 2.19
4: C1-C2-N4-C5 -177°; C2-N4-C5-O6 -176°; N4-C5-C7-C8 173°; C5-C7-C8-C9 -65°; C7-C8-C9-N10 148°, 4.92

C=C(C)C[C@H](O)F

1: C1-C2-C4-C5 -94°; C2-C4-C5-O6 54°; C4-C5-O6-H16 -40°, 0.00
2: C1-C2-C4-C5 97°; C2-C4-C5-O6 -178°; C4-C5-O6-H16 175°, 7.17
3: C1-C2-C4-C5 123°; C2-C4-C5-O6 -53°; C4-C5-O6-H16 -37°, 7.54
4: C1-C2-C4-C5 29°; C2-C4-C5-O6 51°; C4-C5-O6-H16 -43°, 8.65
5: C1-C2-C4-C5 -6°; C2-C4-C5-O6 -174°; C4-C5-O6-H16 176°, 9.94